## Electron affinities of radicals, calculated (isolated molecules, 298.15 K, machine-learned potential, ±0.5 kcal/mol)

radical: anion | electron affinity (kcal/mol)
- Cc1ccc(-c2ccc(C[NH])cc2)cc1: Cc1ccc(-c2ccc(C[NH-])cc2)cc1 | 24.5
- [NH]Cc1cccc(OCCl)c1: [NH-]Cc1cccc(OCCl)c1 | 26.4
- CC(=O)[CH]NCCc1ccccc1: CC(=O)[CH-]NCCc1ccccc1 | 28.0
- CC(=O)C[N]CCc1ccccc1: CC(=O)C[N-]CCc1ccccc1 | 35.4
- O=C(O)[CH]C1CCCC1: O=C(O)[CH-]C1CCCC1 | 39.4
- [CH2]C(=O)CNCCc1ccccc1: [CH2-]C(=O)CNCCc1ccccc1 | 49.7
- [O]C(=O)CC1CCCC1: O=C([O-])CC1CCCC1 | 78.2
- C=Cc1nccc(B([O])O)n1: C=Cc1nccc(B([O-])O)n1 | 81.4
- [O]C(=O)C(CCO)C1CO1: O=C([O-])C(CCO)C1CO1 | 93.6